# Computed bond lengths and angles (isolated molecules, atoms numbered as in the SMILES, hydrogens last)

## C#C/C=C(\[C@]1(C)Oc2oc(C(C)(C)C)nc2S1)[Si](C)(C)C

| bond | length (Å) |
| --- | --- |
| C1#C2 | 1.208 |
| C2-C3 | 1.426 |
| C3=C4 | 1.350 |
| C4-C5 | 1.504 |
| C5-C6 | 1.514 |
| C5-O7 | 1.474 |
| O7-C8 | 1.336 |
| C8:O9 | 1.344 |
| O9:C10 | 1.391 |
| C10-C11 | 1.495 |
| C11-C12 | 1.525 |
| C11-C13 | 1.532 |
| C11-C14 | 1.532 |
| C10:N15 | 1.297 |
| N15:C16 | 1.387 |
| C16-S17 | 1.750 |
| C4-Si18 | 1.893 |
| Si18-C19 | 1.870 |
| Si18-C20 | 1.866 |
| Si18-C21 | 1.866 |
| S17-C5 | 1.899 |
| C16:C8 | 1.332 |

| angle | value (degrees) |
| --- | --- |
| C1-C2-C3 | 178.0 |
| C2-C3-C4 | 126.2 |
| C3-C4-C5 | 121.1 |
| C3-C4-Si18 | 119.1 |
| C5-C4-Si18 | 119.7 |
| C4-C5-C6 | 114.6 |
| C4-C5-O7 | 106.8 |
| C4-C5-S17 | 110.7 |
| C6-C5-O7 | 106.3 |
| C6-C5-S17 | 109.8 |
| O7-C5-S17 | 108.2 |
| C5-O7-C8 | 106.1 |
| O7-C8-O9 | 126.0 |
| O7-C8-C16 | 123.0 |

## CCc1cc(C(N)=O)c([N+](=O)[O-])c(CN)c1OC(F)(F)F

| bond | length (Å) |
| --- | --- |
| C1-C2 | 1.529 |
| C2-C3 | 1.504 |
| C3:C4 | 1.391 |
| C4:C5 | 1.392 |
| C5-C6 | 1.508 |
| C6-N7 | 1.352 |
| C6=O8 | 1.216 |
| C5:C9 | 1.391 |
| C9-N10 | 1.472 |
| N10=O11 | 1.225 |
| N10-O12 | 1.218 |
| C9:C13 | 1.392 |
| C13-C14 | 1.516 |
| C14-N15 | 1.457 |
| C13:C16 | 1.394 |
| C16-O17 | 1.402 |
| O17-C18 | 1.354 |
| C18-F19 | 1.332 |
| C18-F20 | 1.332 |
| C18-F21 | 1.318 |
| C16:C3 | 1.394 |

| angle | value (degrees) |
| --- | --- |
| C1-C2-C3 | 110.9 |
| C2-C3-C4 | 120.0 |
| C2-C3-C16 | 122.6 |
| C4-C3-C16 | 117.1 |
| C3-C4-C5 | 122.6 |
| C4-C5-C6 | 115.7 |
| C4-C5-C9 | 117.0 |
| C6-C5-C9 | 127.2 |
| C5-C6-N7 | 117.5 |
| C5-C6-O8 | 119.6 |
| N7-C6-O8 | 122.9 |
| C5-C9-N10 | 120.8 |
| C5-C9-C13 | 123.7 |
| N10-C9-C13 | 115.4 |

## CN(C)[C@]12CCC[C@]1(C(=O)Nc1nsc(P(C)C)n1)N[C@@H](Br)N2

| bond | length (Å) |
| --- | --- |
| C1-N2 | 1.456 |
| N2-C3 | 1.463 |
| N2-C4 | 1.488 |
| C4-C5 | 1.527 |
| C5-C6 | 1.565 |
| C6-C7 | 1.564 |
| C7-C8 | 1.527 |
| C8-C9 | 1.559 |
| C9=O10 | 1.210 |
| C9-N11 | 1.375 |
| N11-C12 | 1.385 |
| C12:N13 | 1.316 |
| N13:S14 | 1.646 |
| S14:C15 | 1.719 |
| C15-P16 | 1.818 |
| P16-C17 | 1.834 |
| P16-C18 | 1.836 |
| C15:N19 | 1.313 |
| C8-N20 | 1.463 |
| N20-C21 | 1.483 |
| C21-Br22 | 1.960 |
| C21-N23 | 1.473 |
| C8-C4 | 1.537 |
| N19:C12 | 1.362 |
| N23-C4 | 1.470 |

| angle | value (degrees) |
| --- | --- |
| C1-N2-C3 | 108.0 |
| C1-N2-C4 | 118.7 |
| C3-N2-C4 | 110.0 |
| N2-C4-C5 | 113.2 |
| N2-C4-C8 | 112.9 |
| N2-C4-N23 | 101.9 |
| C5-C4-C8 | 103.5 |
| C5-C4-N23 | 125.2 |
| C8-C4-N23 | 99.6 |
| C4-C5-C6 | 103.6 |
| C5-C6-C7 | 109.1 |
| C6-C7-C8 | 100.7 |
| C7-C8-C9 | 103.1 |
| C7-C8-N20 | 128.6 |

## CN(C)[C@]12CCC[C@@]1(C(=O)Nc1nsc(P(C)C)n1)N[C@H](Br)N2

| bond | length (Å) |
| --- | --- |
| C1-N2 | 1.460 |
| N2-C3 | 1.455 |
| N2-C4 | 1.450 |
| C4-C5 | 1.529 |
| C5-C6 | 1.522 |
| C6-C7 | 1.528 |
| C7-C8 | 1.546 |
| C8-C9 | 1.535 |
| C9=O10 | 1.208 |
| C9-N11 | 1.371 |
| N11-C12 | 1.381 |
| C12:N13 | 1.311 |
| N13:S14 | 1.647 |
| S14:C15 | 1.716 |
| C15-P16 | 1.819 |
| P16-C17 | 1.836 |
| P16-C18 | 1.835 |
| C15:N19 | 1.313 |
| C8-N20 | 1.462 |
| N20-C21 | 1.426 |
| C21-Br22 | 2.050 |
| C21-N23 | 1.396 |
| C8-C4 | 1.579 |
| N19:C12 | 1.371 |
| N23-C4 | 1.470 |

| angle | value (degrees) |
| --- | --- |
| C1-N2-C3 | 108.4 |
| C1-N2-C4 | 113.2 |
| C3-N2-C4 | 114.0 |
| N2-C4-C5 | 113.4 |
| N2-C4-C8 | 114.0 |
| N2-C4-N23 | 113.5 |
| C5-C4-C8 | 103.7 |
| C5-C4-N23 | 110.0 |
| C8-C4-N23 | 101.2 |
| C4-C5-C6 | 103.9 |
| C5-C6-C7 | 102.3 |
| C6-C7-C8 | 106.0 |
| C7-C8-C9 | 109.4 |
| C7-C8-N20 | 114.5 |